Calculated forces (±0.2 kcal/mol/Å), one bond to hydrogen stretched or pressed. Atoms in the order of the SMILES, hydrogens last

molecule,bond,relaxed length (Å),length (Å),"force on H, away from its neighbour (kcal/mol/Å)",energy above the relaxed shape (kcal/mol)
O=C(OCOC(F)(F)F)OCB(O)O,C11–H17,1.089,0.958,146.7,8.4
O=C(O)C[C@H](C(=O)O)[C@H]1CO1,C5–H15,1.089,1.416,-104.3,23.0
ClCC1C=CC=CC=C1,C3–H12,1.098,0.966,139.4,8.0
CSC=C=CCO,C1–H9,1.087,0.956,150.0,8.6